Calculated reaction thermochemistry (gas phase, 298.15 K, ±0.03 eV):

reaction	type	ΔH (eV)	Gibbs energy of reaction (eV)	log10 K
Cc1ccc(CS)cc1 + O[N+](=O)[O-] (nitric acid) = Cc1ccc(CS)cc1[N+](=O)[O-] + O (water)	nitration of the aromatic ring with nitric acid	-1.238	-1.138	19.2
Cc1ccc(CS)cc1 + C (methane) = CS (methanethiol) + Cc1ccc(C)cc1	exchange of groups with methane	0.139	0.053	-0.9
Cc1ccc(CS)cc1 + O[N+](=O)[O-] (nitric acid) = Cc1ccc(CS)c([N+](=O)[O-])c1 + O (water)	nitration of the aromatic ring with nitric acid	-1.257	-1.168	19.7
Cc1ccc(CS)cc1 + ClCl (chlorine) = Cc1ccc(CS)cc1Cl + Cl (hydrogen chloride)	chlorination of the aromatic ring	-1.313	-1.260	21.3